Distorted molecules: calculated positions (Å) and forces (eV/Å, ±0.009); atoms in the order of the SMILES, hydrogens last

## NCOC(=O)Cc1ccc([N+](=O)[O-])cc1

Energy above the relaxed shape: 4.521 eV

atom	x (Å)	y (Å)	z (Å)	Fx (eV/Å)	Fy (eV/Å)	Fz (eV/Å)
N1	1.534	-3.911	-1.366	3.394	2.345	-1.720
C2	0.903	-3.303	-0.237	5.206	-3.805	2.373
O3	1.315	-2.013	0.091	2.209	-0.124	-5.354
C4	0.871	-1.538	1.144	1.061	6.283	1.537
O5	0.203	-2.074	1.913	-3.184	-2.622	3.671
C6	1.257	0.017	1.298	4.104	-4.563	4.038
C7	0.318	0.857	0.782	1.493	2.663	-5.402
C8	0.614	1.562	-0.475	-2.810	-0.704	3.453
C9	-0.307	2.373	-1.020	1.458	2.548	-4.204
C10	-1.550	2.523	-0.464	-3.878	-0.650	0.975
N11	-2.641	3.271	-1.158	-2.917	3.698	-2.337
O12	-2.299	3.922	-2.263	-1.266	-2.643	4.182
O13	-3.946	3.396	-0.665	6.079	-1.098	-1.731
C14	-1.981	1.756	0.593	3.861	-1.483	1.020
C15	-0.870	0.851	1.233	-9.432	3.966	0.606
H16	2.655	-3.780	-1.305	-3.349	-0.597	0.193
H17	1.350	-3.294	-2.187	-0.095	-0.837	0.443
H18	1.379	-3.936	0.616	-1.764	0.787	-0.950
H19	-0.091	-3.413	-0.341	-3.427	0.012	0.059
H20	2.251	0.134	0.954	0.934	0.230	-1.142
H21	1.457	0.198	2.392	-0.785	-0.412	-0.706
H22	1.481	1.239	-0.857	3.172	-0.230	-1.883
H23	-0.103	2.997	-2.016	-0.407	-1.633	2.305
H24	-2.949	1.838	1.045	-0.260	-0.070	-0.096
H25	-1.302	0.483	2.130	0.601	-1.061	0.670

## N#CC/C=C(\c1ccc(N)cc1)C1CC1

Energy above the relaxed shape: 0.675 eV

atom	x (Å)	y (Å)	z (Å)	Fx (eV/Å)	Fy (eV/Å)	Fz (eV/Å)
N1	0.142	0.743	4.827	-1.223	0.600	-3.845
C2	-0.235	0.934	3.707	1.080	-0.470	4.058
C3	-0.718	1.214	2.355	0.026	-1.258	-0.298
C4	0.440	1.474	1.452	0.501	-0.222	-0.686
C5	0.700	0.881	0.276	-1.764	-0.004	0.178
C6	-0.281	-0.019	-0.380	-2.090	-0.166	0.053
C7	-1.703	0.319	-0.520	3.227	-0.148	0.508
C8	-2.589	-0.505	-1.112	-0.634	-1.125	-0.679
C9	-2.172	-1.757	-1.591	0.197	-1.510	-0.800
N10	-3.074	-2.613	-2.285	1.702	-0.778	0.135
C11	-0.836	-2.158	-1.489	0.067	1.912	1.291
C12	0.086	-1.266	-0.844	0.234	-1.387	-1.315
C13	1.904	1.111	-0.496	1.814	0.082	-1.493
C14	3.108	0.215	-0.239	-0.031	1.731	-0.070
C15	3.182	1.727	0.080	-2.050	-3.120	-1.013
H16	-1.255	0.308	1.998	0.147	0.632	0.254
H17	-1.405	2.043	2.382	-0.315	0.300	0.104
H18	1.200	2.135	1.794	0.289	0.590	0.490
H19	-1.991	1.264	-0.169	-0.488	1.158	0.373
H20	-3.623	-0.228	-1.255	-0.051	0.135	0.097
H21	-2.833	-3.627	-2.249	-0.197	1.456	0.029
H22	-4.011	-2.479	-2.031	-1.302	0.169	0.323
H23	-0.518	-3.124	-1.829	0.103	-0.198	-0.160
H24	1.142	-1.586	-0.829	-0.628	0.267	0.235
H25	1.758	1.274	-1.598	-0.036	-0.023	1.283
H26	3.681	-0.117	-1.069	0.231	-0.265	-0.591
H27	3.088	-0.442	0.590	-0.152	-0.428	0.652
H28	3.146	1.913	1.091	0.193	0.791	1.898
H29	3.724	2.314	-0.566	1.152	1.281	-1.009

## O=C(NCO)NCO

Energy above the relaxed shape: 1.477 eV

atom	x (Å)	y (Å)	z (Å)	Fx (eV/Å)	Fy (eV/Å)	Fz (eV/Å)
O1	-0.766	0.353	-0.832	-0.211	0.045	-0.015
C2	0.027	-0.011	0.029	0.134	-0.119	0.173
N3	0.011	0.498	1.302	-0.208	-0.157	-0.320
C4	-1.083	1.386	1.628	1.898	1.345	2.309
O5	-2.292	0.827	1.870	-2.666	-2.349	-7.183
N6	0.990	-0.957	-0.218	-0.037	0.046	-0.021
C7	1.121	-1.403	-1.586	-0.032	-0.014	-0.015
O8	1.529	-0.394	-2.471	0.003	0.019	-0.011
H9	0.322	-0.123	2.030	0.008	-0.004	0.039
H10	-0.933	1.743	2.642	1.228	0.693	0.017
H11	-1.041	2.222	0.933	-0.319	-0.152	-0.182
H12	-2.507	0.560	0.665	0.169	0.656	5.202
H13	1.840	-0.870	0.313	0.002	0.006	0.003
H14	1.879	-2.178	-1.615	0.005	-0.005	-0.002
H15	0.160	-1.818	-1.886	0.016	0.002	0.003
H16	0.792	0.224	-2.525	0.011	-0.011	0.000